## Calculated reaction energies (gas phase, 298.15 K, machine-learned potential, ±0.03 eV)

{"reaction": "CN1CNC2CSC2C1 + ClCl = CN1CNC2CSC2C1Cl + Cl", "delta_h_ev": -1.501}
{"reaction": "CN1CNC2CSC2C1 + ClCl = CN1CNC2(Cl)CSC2C1 + Cl", "delta_h_ev": -1.404}
{"reaction": "CN1CNC2CSC2C1 + OO = CN1CNC2CS(=O)C2C1 + O", "delta_h_ev": -2.262}
{"reaction": "O=C(O)c1cnc[nH]1 = c1c[nH]cn1 + O=C=O", "delta_h_ev": -0.082}
{"reaction": "O=C(O)c1cnc[nH]1 + O[N+](=O)[O-] = O=C(O)c1cnc([N+](=O)[O-])[nH]1 + O", "delta_h_ev": -1.030}
{"reaction": "O=C(O)c1cnc[nH]1 + CN = CNC(=O)c1cnc[nH]1 + O", "delta_h_ev": -0.316}
{"reaction": "O=C(O)c1cnc[nH]1 + ClCl = O=C(O)c1[nH]cnc1Cl + Cl", "delta_h_ev": -1.139}
{"reaction": "CC(=O)NCN=C=O + ClCl = CC(=O)NC(Cl)N=C=O + Cl", "delta_h_ev": -1.328}
{"reaction": "CC(=O)NCN=C=O + O = CC(=O)O + NCN=C=O", "delta_h_ev": 0.061}
{"reaction": "CC(=O)NCN=C=O + C = CC + O=C=NCNC=O", "delta_h_ev": 0.398}
{"reaction": "CC(=O)NCN=C=O + ClCl = O=C=NCNC(=O)CCl + Cl", "delta_h_ev": -0.997}